Computed conformers (isolated molecules, atoms numbered as in the SMILES, hydrogens last, ±0.1 kcal/mol)

Cc1cccc(/C=C/C[N+](=O)[O-])c1

conformer: shape | ΔE (kcal/mol)
- 1: C5-C6-C7-C8 -170°; C7-C8-C9-N10 117°; C8-C9-N10-O11 61° | 0.00
- 2: C5-C6-C7-C8 -5°; C7-C8-C9-N10 116°; C8-C9-N10-O11 61° | 0.06
- 3: C5-C6-C7-C8 10°; C7-C8-C9-N10 117°; C8-C9-N10-O11 59° | 0.06
- 4: C5-C6-C7-C8 11°; C7-C8-C9-N10 117°; C8-C9-N10-O11 61° | 0.06
- 5: C5-C6-C7-C8 -169°; C7-C8-C9-N10 118°; C8-C9-N10-O11 -122° | 0.08

Cc1nc(Cl)nc(Br)c1O[C@@]12C[C@H](NN)[C@@H]1CO2

- 1: C7-C9-O10-C11 94°; C9-O10-C11-C12 -164°; C12-C13-N14-N15 178°; C13-N14-N15-H26 -31° | 0.00
- 2: C7-C9-O10-C11 93°; C9-O10-C11-C12 -162°; C12-C13-N14-N15 -176°; C13-N14-N15-H26 159° | 0.22
- 3: C7-C9-O10-C11 -95°; C9-O10-C11-C12 -175°; C12-C13-N14-N15 177°; C13-N14-N15-H26 -31° | 2.67
- 4: C7-C9-O10-C11 -104°; C9-O10-C11-C12 35°; C12-C13-N14-N15 178°; C13-N14-N15-H26 -31° | 2.75

CS(=O)(=O)/N=C/C=C/C(=O)O

- 1: C1-S2-N5-C6 -180°; N5-C6-C7-C8 180°; C7-C8-C9-O10 0°; C8-C9-O11-H18 180° | 0.00
- 2: C1-S2-N5-C6 -179°; N5-C6-C7-C8 180°; C7-C8-C9-O10 180°; C8-C9-O11-H18 180° | 0.28
- 3: C1-S2-N5-C6 179°; N5-C6-C7-C8 0°; C7-C8-C9-O10 1°; C8-C9-O11-H18 180° | 2.28
- 4: C1-S2-N5-C6 179°; N5-C6-C7-C8 2°; C7-C8-C9-O10 180°; C8-C9-O11-H18 -180° | 2.62
- 5: C1-S2-N5-C6 179°; N5-C6-C7-C8 -180°; C7-C8-C9-O10 0°; C8-C9-O11-H18 0° | 5.81

CS(=O)(=O)/N=C/C=C\C(=O)O

- 1: C1-S2-N5-C6 131°; N5-C6-C7-C8 179°; C7-C8-C9-O10 -7°; C8-C9-O11-H18 -180° | 0.00
- 2: C1-S2-N5-C6 -132°; N5-C6-C7-C8 -179°; C7-C8-C9-O10 177°; C8-C9-O11-H18 -180° | 0.78
- 3: C1-S2-N5-C6 179°; N5-C6-C7-C8 -179°; C7-C8-C9-O10 0°; C8-C9-O11-H18 -180° | 0.84

CS(=O)(=O)/N=C\C=C/C(=O)O

- 1: C1-S2-N5-C6 180°; N5-C6-C7-C8 -180°; C7-C8-C9-O10 -1°; C8-C9-O11-H18 -180° | 0.00
- 2: C1-S2-N5-C6 179°; N5-C6-C7-C8 180°; C7-C8-C9-O10 179°; C8-C9-O11-H18 -180° | 1.59

O=C/C=C/c1ccccc1

- 1: O1-C2-C3-C4 -180°; C3-C4-C5-C6 0° | 0.00
- 2: O1-C2-C3-C4 0°; C3-C4-C5-C6 179° | 2.01